## Computed conformers (gas phase, atoms numbered as in the SMILES, hydrogens last, ±0.1 kcal/mol)

### NNc1cc(C(=O)N[C@H]2C[C@]3(CCO)CCCS[C@@H]3CN2)cnn1

conformer: shape, ΔE (kcal/mol)
- 1: H25-N1-N2-C3 84°; N1-N2-C3-C4 168°; C4-C5-C6-O7 -11°; C5-C6-N8-C9 174°; C6-N8-C9-C10 73°; N8 on C9 equatorial; C12 on C11 equatorial; C15 on C11 axial; S18 on C19 equatorial; C10 on C11 equatorial; C12 on C11 axial; C20 on C19 axial, 0.00
- 2: H25-N1-N2-C3 28°; N1-N2-C3-C4 -168°; C4-C5-C6-O7 -21°; C5-C6-N8-C9 -175°; C6-N8-C9-C10 -70°; N8 on C9 equatorial; C12 on C11 equatorial; C15 on C11 axial; S18 on C19 equatorial; C10 on C11 equatorial; C12 on C11 axial; C20 on C19 axial; hydrogen bond N21-H···O7 2.25 Å, 0.26
- 3: H25-N1-N2-C3 86°; N1-N2-C3-C4 168°; C4-C5-C6-O7 -152°; C5-C6-N8-C9 172°; C6-N8-C9-C10 77°; N8 on C9 equatorial; C12 on C11 equatorial; C15 on C11 axial; S18 on C19 equatorial; C10 on C11 equatorial; C12 on C11 axial; C20 on C19 axial, 0.49
- 4: H25-N1-N2-C3 -145°; N1-N2-C3-C4 31°; C4-C5-C6-O7 133°; C5-C6-N8-C9 -25°; C6-N8-C9-C10 131°; N8 on C9 equatorial; C12 on C11 equatorial; C15 on C11 axial; S18 on C19 equatorial; C10 on C11 equatorial; C12 on C11 axial; C20 on C19 axial, 2.66
- 5: H25-N1-N2-C3 -81°; N1-N2-C3-C4 176°; C4-C5-C6-O7 9°; C5-C6-N8-C9 -177°; C6-N8-C9-C10 94°; N8 on C9 equatorial; C12 on C11 equatorial; C15 on C11 axial; S18 on C19 equatorial; C10 on C11 equatorial; C12 on C11 axial; C20 on C19 axial, 4.48

### NNc1cc(C(=O)N[C@H]2C[C@@]3(CCO)CCCS[C@H]3CN2)cnn1

- 1: H25-N1-N2-C3 28°; N1-N2-C3-C4 -168°; C4-C5-C6-O7 -19°; C5-C6-N8-C9 178°; C6-N8-C9-C10 90°; hydrogen bond O14-H···O7 1.88 Å, 0.00
- 2: H25-N1-N2-C3 -27°; N1-N2-C3-C4 167°; C4-C5-C6-O7 -15°; C5-C6-N8-C9 -177°; C6-N8-C9-C10 84°; N8 on C9 equatorial; C12 on C11 axial; C15 on C11 equatorial; S18 on C19 axial; C10 on C11 axial; C12 on C11 equatorial; C20 on C19 equatorial, 0.31
- 3: H25-N1-N2-C3 -37°; N1-N2-C3-C4 -27°; C4-C5-C6-O7 -155°; C5-C6-N8-C9 173°; C6-N8-C9-C10 74°, 4.56
- 4: H25-N1-N2-C3 85°; N1-N2-C3-C4 168°; C4-C5-C6-O7 -139°; C5-C6-N8-C9 11°; C6-N8-C9-C10 139°, 5.05
- 5: H25-N1-N2-C3 -28°; N1-N2-C3-C4 167°; C4-C5-C6-O7 14°; C5-C6-N8-C9 177°; C6-N8-C9-C10 84°, 6.02

### N#CC[N@]1C[C@H]1c1ccc(F)cc1

- 1: C2-C3-N4-C5 35°; C5-C6-C7-C8 -128°, 0.00
- 2: C2-C3-N4-C5 -85°; C5-C6-C7-C8 -127°, 1.23
- 3: C2-C3-N4-C5 152°; C5-C6-C7-C8 -62°, 2.31

### N#CC[N@]1C[C@@H]1c1ccc(F)cc1

- 1: C2-C3-N4-C5 157°; C5-C6-C7-C8 -150°, 0.00
- 2: C2-C3-N4-C5 -83°; C5-C6-C7-C8 27°, 0.67
- 3: C2-C3-N4-C5 11°; C5-C6-C7-C8 30°, 0.93